# Effects of one substituent (computed, gas phase, 298.15 K, machine-learned potential, ±0.5 kcal/mol)

## Bond dissociation enthalpy

| substituent | molecule | product | bond dissociation enthalpy (kcal/mol) |
| --- | --- | --- | --- |
| dimethylphosphino | CC(C)COC(=O)CP(C)C | CC(C)[CH]OC(=O)CP(C)C + [H] | 98.2 |
| cyclopropyl | CC(C)COC(=O)CC1CC1 | CC(C)[CH]OC(=O)CC1CC1 + [H] | 98.3 |
| hydroxymethyl | CC(C)COC(=O)CCO | CC(C)[CH]OC(=O)CCO + [H] | 98.7 |
| methylperoxy | COOCC(=O)OCC(C)C | COOCC(=O)O[CH]C(C)C + [H] | 98.7 |
| fluoro | CC(C)COC(=O)CF | CC(C)[CH]OC(=O)CF + [H] | 98.8 |
| azido | CC(C)COC(=O)CN=[N+]=[N-] | CC(C)[CH]OC(=O)CN=[N+]=[N-] + [H] | 98.9 |
| trifluoromethyl | CC(C)COC(=O)CC(F)(F)F | CC(C)[CH]OC(=O)CC(F)(F)F + [H] | 99.0 |
| methylsulfonyl | CC(C)COC(=O)CS(C)(=O)=O | CC(C)[CH]OC(=O)CS(C)(=O)=O + [H] | 99.7 |

| substituent | molecule | product | bond dissociation enthalpy (kcal/mol) |
| --- | --- | --- | --- |
| 4-methoxyphenyl | COc1ccc(-c2ncccc2C2CC2)cc1 | COc1ccc(-c2n[c]ccc2C2CC2)cc1 + [H] | 106.8 |
| vinyl | C=Cc1ncccc1C1CC1 | C=Cc1n[c]ccc1C1CC1 + [H] | 106.8 |
| H | 3-cyclopropylpyridine (c1cncc(C2CC2)c1) | [c]1ccc(C2CC2)cn1 + [H] | 107.6 |
| methylthio | CSc1ncccc1C1CC1 | CSc1n[c]ccc1C1CC1 + [H] | 107.8 |
| azidocarbonyl | [N-]=[N+]=NC(=O)c1ncccc1C1CC1 | [N-]=[N+]=NC(=O)c1n[c]ccc1C1CC1 + [H] | 107.9 |
| formyl | O=Cc1ncccc1C1CC1 | O=Cc1n[c]ccc1C1CC1 + [H] | 108.1 |
| trifluoromethyl | FC(F)(F)c1ncccc1C1CC1 | FC(F)(F)c1n[c]ccc1C1CC1 + [H] | 108.3 |
| dimethoxyphosphoryloxy | COP(=O)(OC)Oc1ncccc1C1CC1 | COP(=O)(OC)Oc1n[c]ccc1C1CC1 + [H] | 108.9 |

## Deprotonation enthalpy

| substituent | molecule | product | deprotonation enthalpy (kcal/mol) |
| --- | --- | --- | --- |
| methylsulfonyl | CS(=O)(=O)c1cccc(C(=O)NCC(=O)O)c1 | CS(=O)(=O)c1cccc(C(=O)N[CH-]C(=O)O)c1 | 347.4 |
| carbamoyl | NC(=O)c1cccc(C(=O)NCC(=O)O)c1 | NC(=O)c1cccc(C(=O)N[CH-]C(=O)O)c1 | 349.0 |
| carboxy | O=C(O)CNC(=O)c1cccc(C(=O)O)c1 | O=C(O)[CH-]NC(=O)c1cccc(C(=O)O)c1 | 349.1 |
| chloro | O=C(O)CNC(=O)c1cccc(Cl)c1 | O=C(O)[CH-]NC(=O)c1cccc(Cl)c1 | 350.2 |
| acetamido | CC(=O)Nc1cccc(C(=O)NCC(=O)O)c1 | CC(=O)Nc1cccc(C(=O)N[CH-]C(=O)O)c1 | 350.3 |
| ethynyl | C#Cc1cccc(C(=O)NCC(=O)O)c1 | C#Cc1cccc(C(=O)N[CH-]C(=O)O)c1 | 351.5 |
| isopropyl | CC(C)c1cccc(C(=O)NCC(=O)O)c1 | CC(C)c1cccc(C(=O)N[CH-]C(=O)O)c1 | 353.6 |
| ethyl | CCc1cccc(C(=O)NCC(=O)O)c1 | CCc1cccc(C(=O)N[CH-]C(=O)O)c1 | 353.8 |